Calculated positions (Å) and forces (eV/Å, ±0.009), one bond to hydrogen stretched or pressed. Atoms in the order of the SMILES, hydrogens last

molecule,bond,relaxed length (Å),length (Å),"force on H, away from its neighbour (eV/Å)",energy above the relaxed shape (eV)
O=C(O)C[C@H](Br)CC(F)(F)F,C7–H16,1.087,1.305,-4.018,0.535
OCCSCB(O)O,C2–H11,1.089,1.199,-2.637,0.160
O=C1N[C@H](C2CC2)[C@@H]1O,C6–H13,1.080,0.994,3.874,0.154
CC(=O)O[C@H]1C=C(CC#N)C1,C8–H18,1.092,1.310,-3.860,0.517
CC(=O)CC(=O)C(=O)CCC#N,C1–H13,1.086,1.195,-2.750,0.167
COCOC(=O)CC(F)F,C7–H17,1.091,1.200,-2.661,0.162

O=C(O)C[C@H](Br)CC(F)(F)F:

O1: at (-0.846, 0.773, -1.829); force (-0.002, 0.012, 0.016)
C2: at (-0.645, -0.405, -1.706); force (0.015, -0.006, -0.007)
O3: at (-0.658, -1.260, -2.745); force (0.006, -0.017, 0.027)
C4: at (-0.316, -1.133, -0.428); force (0.003, 0.023, -0.040)
C5: at (-0.632, -0.380, 0.851); force (-0.090, 0.099, 0.191)
Br6: at (-2.568, -0.153, 1.006); force (0.012, -0.020, -0.015)
C7: at (0.010, 0.988, 1.039); force (-1.032, 1.255, 3.031)
C8: at (1.517, 0.936, 1.066); force (-0.050, 0.118, 0.286)
F9: at (2.026, 2.109, 1.448); force (0.028, -0.012, -0.033)
F10: at (1.971, 0.005, 1.920); force (0.012, -0.017, -0.026)
F11: at (2.044, 0.650, -0.133); force (-0.042, -0.008, -0.024)
H12: at (-0.836, -0.729, -3.532); force (-0.006, 0.010, -0.028)
H13: at (0.750, -1.364, -0.461); force (0.009, -0.008, -0.004)
H14: at (-0.844, -2.085, -0.432); force (0.004, 0.005, 0.012)
H15: at (-0.380, -1.018, 1.692); force (0.005, -0.010, -0.003)
H16: at (-0.367, 1.480, 2.187); force (1.197, -1.501, -3.530)
H17: at (-0.288, 1.669, 0.246); force (-0.068, 0.075, 0.148)

OCCSCB(O)O:

O1: at (-1.739, -0.113, 2.258); force (-0.108, -0.073, -0.080)
C2: at (-1.989, -0.560, 0.943); force (-2.234, -0.676, 0.010)
C3: at (-1.806, 0.548, -0.078); force (-0.097, -0.059, 0.012)
S4: at (-0.134, 1.239, -0.082); force (0.017, 0.008, 0.020)
C5: at (0.803, -0.093, -0.861); force (-0.008, -0.030, 0.000)
B6: at (2.365, 0.081, -0.612); force (-0.017, 0.014, 0.027)
O7: at (2.860, 0.708, 0.483); force (-0.017, -0.002, 0.005)
O8: at (3.287, -0.439, -1.465); force (0.031, 0.009, 0.009)
H9: at (-0.892, 0.344, 2.239); force (0.023, 0.008, -0.018)
H10: at (-1.353, -1.416, 0.694); force (-0.101, -0.029, 0.014)
H11: at (-3.127, -0.936, 0.920); force (2.506, 0.819, 0.046)
H12: at (-2.461, 1.383, 0.167); force (-0.005, 0.015, -0.004)
H13: at (-2.047, 0.202, -1.084); force (0.001, -0.004, 0.005)
H14: at (0.508, -1.046, -0.412); force (0.010, 0.010, -0.013)
H15: at (0.559, -0.140, -1.923); force (-0.001, 0.008, 0.005)
H16: at (2.166, 1.061, 1.045); force (0.012, 0.001, -0.010)
H17: at (2.900, -0.858, -2.232); force (-0.012, -0.018, -0.029)

O=C1N[C@H](C2CC2)[C@@H]1O:

O1: at (-1.065, -1.346, -2.595); force (-0.002, -0.008, -0.008)
C2: at (-0.289, -1.063, -1.724); force (0.000, 0.011, 0.009)
N3: at (-0.122, -1.515, -0.438); force (-0.005, 0.022, -0.006)
C4: at (0.886, -0.531, -0.046); force (-0.022, 0.018, 0.006)
C5: at (0.413, 0.528, 0.911); force (0.069, 0.021, 0.042)
C6: at (-1.017, 1.000, 0.890); force (2.346, 1.711, 2.336)
C7: at (-0.504, 0.179, 2.042); force (0.021, 0.020, -0.001)
C8: at (0.899, -0.085, -1.547); force (0.020, -0.015, 0.005)
O9: at (0.757, 1.260, -1.864); force (-0.002, -0.001, -0.004)
H10: at (-0.576, -2.259, 0.064); force (-0.006, -0.010, 0.006)
H11: at (1.816, -0.980, 0.304); force (0.003, 0.000, -0.004)
H12: at (1.160, 1.284, 1.115); force (-0.018, -0.026, 0.000)
H13: at (-1.648, 0.552, 0.266); force (-2.452, -1.767, -2.424)
H14: at (-1.204, 2.049, 1.062); force (0.046, 0.004, 0.040)
H15: at (-0.854, -0.842, 2.108); force (-0.003, 0.010, -0.004)
H16: at (-0.354, 0.669, 2.991); force (0.011, 0.000, 0.009)
H17: at (1.776, -0.453, -2.074); force (-0.003, 0.003, -0.004)
H18: at (-0.021, 1.596, -1.411); force (-0.001, 0.008, 0.000)

CC(=O)O[C@H]1C=C(CC#N)C1:

C1: at (-1.741, 3.093, 1.259); force (-0.009, -0.002, -0.015)
C2: at (-0.564, 2.386, 0.659); force (0.045, -0.028, -0.004)
O3: at (0.585, 2.738, 0.740); force (-0.045, -0.007, -0.008)
O4: at (-0.948, 1.271, 0.004); force (0.014, 0.017, 0.018)
C5: at (0.126, 0.538, -0.594); force (0.020, 0.035, -0.018)
C6: at (1.031, -0.230, 0.337); force (0.020, 0.032, 0.026)
C7: at (0.654, -1.413, -0.166); force (-0.157, -0.260, 0.028)
C8: at (1.079, -2.825, 0.077); force (-2.480, -1.641, 1.248)
C9: at (1.479, -3.478, -1.172); force (-0.194, -0.058, 0.150)
N10: at (1.780, -3.971, -2.173); force (0.014, 0.013, 0.005)
C11: at (-0.358, -0.832, -1.134); force (0.017, 0.006, -0.008)
H12: at (-2.245, 2.431, 1.960); force (0.001, 0.001, 0.002)
H13: at (-2.453, 3.350, 0.477); force (0.001, -0.001, -0.001)
H14: at (-1.402, 3.988, 1.766); force (0.001, 0.009, 0.009)
H15: at (0.638, 1.174, -1.314); force (-0.008, -0.009, 0.011)
H16: at (1.744, 0.091, 1.080); force (0.003, 0.001, 0.006)
H17: at (1.912, -2.859, 0.778); force (-0.165, -0.103, 0.069)
H18: at (0.091, -3.514, 0.592); force (2.921, 2.005, -1.533)
H19: at (-0.173, -1.016, -2.192); force (-0.004, 0.002, 0.008)
H20: at (-1.400, -1.036, -0.896); force (0.005, -0.012, 0.007)

CC(=O)CC(=O)C(=O)CCC#N:

C1: at (-0.068, 2.204, -2.881); force (2.187, 1.131, -0.232)
C2: at (0.070, 1.053, -1.929); force (0.111, 0.067, -0.015)
O3: at (1.100, 0.808, -1.338); force (0.002, -0.029, 0.022)
C4: at (-1.155, 0.181, -1.721); force (-0.026, 0.044, -0.012)
C5: at (-0.831, -0.892, -0.718); force (0.022, -0.022, 0.037)
O6: at (-0.839, -2.075, -0.960); force (-0.001, 0.010, -0.009)
C7: at (-0.495, -0.398, 0.692); force (-0.022, 0.039, -0.003)
O8: at (-1.013, 0.619, 1.097); force (0.014, -0.029, -0.009)
C9: at (0.440, -1.251, 1.497); force (-0.027, 0.001, 0.002)
C10: at (0.625, -0.688, 2.900); force (0.046, 0.023, -0.015)
C11: at (1.547, -1.508, 3.684); force (-0.060, 0.053, -0.044)
N12: at (2.277, -2.168, 4.288); force (0.052, -0.049, 0.041)
H13: at (0.981, 2.764, -2.997); force (-2.417, -1.285, 0.265)
H14: at (-0.414, 1.847, -3.852); force (0.071, 0.041, -0.016)
H15: at (-0.819, 2.898, -2.503); force (0.059, 0.057, -0.004)
H16: at (-1.972, 0.806, -1.352); force (0.007, -0.012, -0.001)
H17: at (-1.461, -0.276, -2.660); force (-0.007, -0.009, -0.019)
H18: at (1.387, -1.297, 0.957); force (0.021, -0.001, -0.007)
H19: at (0.053, -2.270, 1.513); force (-0.004, -0.011, -0.002)
H20: at (1.011, 0.329, 2.851); force (-0.006, -0.017, 0.004)
H21: at (-0.330, -0.639, 3.419); force (-0.026, 0.000, 0.016)

COCOC(=O)CC(F)F:

C1: at (1.113, -0.971, 2.377); force (0.014, -0.018, -0.006)
O2: at (1.970, -1.378, 1.320); force (-0.017, 0.009, -0.013)
C3: at (1.325, -1.585, 0.124); force (0.024, -0.017, 0.005)
O4: at (0.986, -0.339, -0.522); force (0.015, 0.008, -0.006)
C5: at (-0.281, 0.086, -0.409); force (0.003, 0.111, 0.076)
O6: at (-1.155, -0.491, 0.185); force (-0.019, -0.029, -0.009)
C7: at (-0.470, 1.412, -1.099); force (0.352, 1.683, 1.610)
C8: at (-1.867, 1.539, -1.646); force (-0.037, 0.116, 0.094)
F9: at (-2.057, 2.803, -2.106); force (-0.003, -0.024, -0.012)
F10: at (-2.015, 0.701, -2.706); force (0.033, -0.001, 0.015)
H11: at (0.755, 0.047, 2.225); force (-0.004, 0.013, -0.003)
H12: at (0.255, -1.639, 2.460); force (-0.004, -0.003, 0.002)
H13: at (1.705, -1.011, 3.285); force (-0.001, 0.004, 0.004)
H14: at (2.032, -2.060, -0.546); force (-0.010, 0.006, 0.005)
H15: at (0.410, -2.165, 0.241); force (-0.001, -0.002, 0.000)
H16: at (0.252, 1.542, -1.900); force (0.035, 0.073, 0.043)
H17: at (-0.295, 2.278, -0.287); force (-0.390, -1.928, -1.792)
H18: at (-2.644, 1.308, -0.922); force (0.011, -0.001, -0.014)